Isomers of C8H8O2S (calculated, isolated molecules, 298.15 K, machine-learned potential, ±2 kJ/mol)

isomer: ΔH relative to the lowest isomer listed (kJ/mol)
O=C1C[C@@H](c2cccs2)CO1: 0.0
O=C1OCC[C@@H]1c1cccs1: 5.2
CC(=O)[C@@H]1O[C@H]1c1cccs1: 141.9
S[C@@H]1O[C@@H]1Oc1ccccc1: 152.7
C[S@@](=O)C#CCc1ccco1: 338.6
C1=C[C@@H](c2cccs2)OOC1: 354.3
C[S@@](=O)[C@H]1C=C1c1ccco1: 363.2
C[S@@](=O)C1=C[C@H]1c1ccco1: 395.1